Proton affinity by substituent (computed, isolated molecules, 298.15 K, from a machine-learned potential, ±2 kJ/mol)

| substituent | molecule | product | proton affinity (kJ/mol) |
| --- | --- | --- | --- |
| methylsulfonyl | CS(=O)(=O)c1cccc(NCN)c1 | CS(=O)(=O)c1cccc([NH2+]CN)c1 | 903 |
| acetyl | CC(=O)c1cccc(NCN)c1 | CC(=O)c1cccc([NH2+]CN)c1 | 923 |
| hydroxy | NCNc1cccc(O)c1 | NC[NH2+]c1cccc(O)c1 | 932 |
| ethyl | CCc1cccc(NCN)c1 | CCc1cccc([NH2+]CN)c1 | 938 |
| hydroxymethyl | NCNc1cccc(CO)c1 | NC[NH2+]c1cccc(CO)c1 | 943 |